# Calculated enthalpies of isomers (gas phase, 298.15 K)

## C6H10O3S (±1.9 kJ/mol)

isomer	relative enthalpy (kJ/mol)
O=C(O)[C@H]1CCC[C@H](S)O1	0
CC(=O)CSCOC(C)=O	17
CC(=O)O[C@H]1C[C@H](S)CO1	25

## C6H7N3O2 (±0.9 kJ/mol)

isomer	relative enthalpy (kJ/mol)
COc1cc(/C=N/O)cnn1	0
COc1cc(/C=N\O)cnn1	8

## C15H24BN2O3P (±1.3 kJ/mol)

isomer	relative enthalpy (kJ/mol)
CP(C)[C@H]1[C@@H](N)CCC[C@H]1NC(=O)c1ccccc1B(O)O	0
CP(C)[C@H]1[C@H](N)CCC[C@@H]1NC(=O)c1ccccc1B(O)O	26
CP(C)[C@@H]1[C@H](NC(=O)c2ccccc2B(O)O)CCC[C@H]1N	29
CP(C)[C@H]1[C@H](NC(=O)c2ccccc2B(O)O)CCC[C@H]1N	41

## C8H10O2 (±0.8 kJ/mol)

isomer	relative enthalpy (kJ/mol)
C=C/C=C/[C@H](C=O)OC=C	0
C=C/C=C\[C@H](C=O)OC=C	0